Bonds broken and formed, calculated (isolated molecules, 298.15 K, bond dissociation enthalpies in kJ/mol, machine-learned potential, ±2 kJ/mol)

N#CCSCC(F)(F)F + hydrogen bromide, Br -> N#CCBr + FC(F)(F)CS; broken C-S in N#CCSCC(F)(F)F 273.1, Br-H in hydrogen bromide, Br 364.7; formed C-Br in N#CCBr 242.7, S-H in FC(F)(F)CS 367.7; ΔH 637.8 - 610.4 = 27.4 kJ/mol

CC(=O)NC(=O)C=O + methane, C -> acetone, CC(C)=O + NC(=O)C=O; broken C-N in CC(=O)NC(=O)C=O 435.0, C-H in methane, C 438.0; formed C-C in acetone, CC(C)=O 352.2, N-H in NC(=O)C=O 490.7; ΔH 873.0 - 842.9 = 30.1 kJ/mol

CCCC(C)CS + hydrogen chloride, Cl -> CCCC(C)C(S)Cl + hydrogen, [H][H]; broken C-H in CCCC(C)CS 391.6, Cl-H in hydrogen chloride, Cl 431.1; formed C-Cl in CCCC(C)C(S)Cl 323.7, H-H in hydrogen, [H][H] 435.4; ΔH 822.7 - 759.1 = 63.6 kJ/mol

CCC1CSCS1 + chlorine, ClCl -> hydrogen chloride, Cl + CCC1(Cl)CSCS1; broken H-C in CCC1CSCS1 383.2, Cl-Cl in chlorine, ClCl 242.0; formed H-Cl in hydrogen chloride, Cl 431.1, C-Cl in CCC1(Cl)CSCS1 320.3; ΔH 625.2 - 751.4 = -126.2 kJ/mol

C#Cc1ccc(F)s1 + chloromethane, CCl -> methane, C + C#Cc1sc(F)cc1Cl; broken H-C in C#Cc1ccc(F)s1 487.5, C-Cl in chloromethane, CCl 349.7; formed H-C in methane, C 438.0, C-Cl in C#Cc1sc(F)cc1Cl 411.0; ΔH 837.2 - 849.0 = -11.8 kJ/mol

C=CCC(O)CO + ammonia, N -> NCC(O)CO + ethylene, C=C; broken C-C in C=CCC(O)CO 426.0, N-H in ammonia, N 448.6; formed C-N in NCC(O)CO 372.1, C-H in ethylene, C=C 462.1; ΔH 874.6 - 834.2 = 40.4 kJ/mol